**Computed conformers of C#CCC/N=C(\COC(F)(F)F)OC (gas phase, atoms numbered as in the SMILES, hydrogens last, machine-learned potential, ±0.4 kJ/mol)**

conformer: shape, energy above the lowest (kJ/mol)
- 1: C2-C3-C4-N5 67°; C3-C4-N5-C6 -109°; N5-C6-C7-O8 -74°; C6-C7-O8-C9 172°; C7-O8-C9-F10 57°, 0.0
- 2: C2-C3-C4-N5 -67°; C3-C4-N5-C6 110°; N5-C6-C7-O8 71°; C6-C7-O8-C9 -177°; C7-O8-C9-F10 60°, 0.0
- 3: C2-C3-C4-N5 67°; C3-C4-N5-C6 -110°; N5-C6-C7-O8 -61°; C6-C7-O8-C9 -80°; C7-O8-C9-F10 -60°, 0.8
- 4: C2-C3-C4-N5 -176°; C3-C4-N5-C6 -108°; N5-C6-C7-O8 64°; C6-C7-O8-C9 -175°; C7-O8-C9-F10 62°, 2.7
- 5: C2-C3-C4-N5 179°; C3-C4-N5-C6 150°; N5-C6-C7-O8 59°; C6-C7-O8-C9 -175°; C7-O8-C9-F10 -59°, 4.2